A distorted molecule, computed positions (Å) and forces (eV/Å, ±0.009). Atoms in the order of the SMILES, hydrogens last

C#C[C@H]1C[C@@H]1/C=C/[S@](C)=O

Energy above the relaxed shape: 2.66 eV

atom x y z Fx Fy Fz
C1 -4.32 -0.85 -1.17 0.05 0.00 -0.01
C2 -3.14 -0.67 -1.32 -0.05 0.00 0.03
C3 -1.73 -0.44 -1.47 0.07 -0.03 0.02
C4 -1.23 0.97 -1.62 0.07 0.01 -0.02
C5 -0.97 0.23 -0.33 0.05 0.00 0.35
C6 0.39 -0.24 -0.04 -5.14 0.85 -11.50
C7 1.07 -0.40 0.90 0.52 1.22 16.43
S8 2.55 -0.98 1.36 1.63 -0.66 -1.06
C9 3.27 0.51 2.06 -0.32 0.18 0.11
O10 3.11 -1.13 0.00 1.49 -0.66 -0.33
H11 -5.36 -1.01 -1.05 -0.02 0.00 0.00
H12 -1.19 -1.20 -2.01 0.00 0.02 0.00
H13 -1.96 1.76 -1.60 0.02 -0.01 0.02
H14 -0.38 1.13 -2.27 -0.02 -0.01 0.01
H15 -1.58 0.51 0.52 0.04 -0.01 0.07
H16 1.01 -0.53 -0.88 -0.42 0.02 -1.22
H17 0.38 -0.10 2.09 1.98 -0.79 -2.84
H18 2.77 0.75 2.99 0.03 0.02 -0.02
H19 4.32 0.31 2.24 -0.02 -0.11 -0.04
H20 3.15 1.32 1.33 0.04 -0.02 0.00